Geometry (computed, gas phase, Å, at the energy minimum)

**Cc1ccc2cc(C3CC3)oc2c1, C12H12O**

Rotational constants (GHz): 2.693, 0.419, 0.374

25
Cc1ccc2cc(C3CC3)oc2c1 C12H12O
C -2.277 0.077 0.435
H 1.636 3.712 0.050
H -0.328 2.480 0.736
H -2.975 0.876 0.647
H -3.789 -1.423 0.288
H 3.279 1.230 0.892
H 0.215 -2.840 -0.351
H 4.063 2.263 -1.223
O 1.244 -0.324 0.031
C -2.728 -1.217 0.232
C -0.904 0.323 0.355
C -2.396 -3.672 -0.231
C -0.045 1.469 0.498
H -1.705 -4.290 -0.801
C 2.574 3.189 0.147
C 3.009 2.331 -1.004
H -3.350 -3.654 -0.755
H 3.331 3.709 0.712
C -0.052 -0.746 0.075
C -0.484 -2.045 -0.131
C 2.522 1.696 0.278
C 1.219 1.027 0.294
H -2.558 -4.156 0.733
C -1.853 -2.282 -0.049
H 2.351 2.268 -1.857

**CC(C)CC(=O)[C@H](O)OC(F)(F)F, C7H11F3O3**

Rotational constants (GHz): 1.241, 0.428, 0.368

24
CC(C)CC(=O)[C@H](O)OC(F)(F)F C7H11F3O3
C -1.833 0.600 2.400
H 0.886 1.042 -3.047
H -1.359 -0.251 2.893
H -1.855 -1.634 0.784
F 3.254 -1.113 0.225
H -2.195 -0.812 -0.744
H -1.393 1.511 2.805
H -2.890 0.590 2.663
C -1.651 0.515 0.891
C -2.305 -0.745 0.337
H -3.369 -0.758 0.569
C 1.565 0.484 -1.386
O 1.764 0.962 -2.646
H 0.340 -0.355 0.884
H -2.123 1.383 0.427
O 1.670 -0.957 -1.326
O -0.680 1.103 -1.740
F 3.841 -0.973 -1.831
C 0.126 0.746 -0.913
F 2.852 -2.750 -1.116
C 2.889 -1.435 -1.025
H 0.330 1.382 1.060
C -0.168 0.552 0.544
H 2.302 0.913 -0.707

**Fc1[nH]c(/N=N/c2ccccc2)nc1/N=N\c1cnns1, C11H7FN8S**

Rotational constants (GHz): 0.453, 0.147, 0.115

28
Fc1[nH]c(/N=N/c2ccccc2)nc1/N=N\c1cnns1 C11H7FN8S
C -0.351 -1.891 -3.874
H -0.275 1.964 -3.641
N 0.212 2.280 0.812
N 0.662 -3.118 3.835
H -1.638 -1.018 4.620
F 0.412 3.901 2.442
N -0.034 0.846 -1.371
C -0.178 0.117 -2.575
H -0.586 -1.612 -5.991
C -0.204 -1.279 -2.640
N 0.747 0.550 4.971
N 0.095 0.136 -0.340
S 1.763 -1.858 4.103
N 0.392 0.403 2.002
C 0.381 2.642 2.098
C -0.299 0.887 -3.729
C 0.230 0.905 0.808
C 0.489 1.487 2.847
H -0.110 -1.857 -1.733
C -0.471 -1.124 -5.034
C 0.528 -0.763 4.478
H -0.537 0.857 -5.860
H 0.101 2.863 -0.001
N -0.544 -2.735 4.040
C -0.444 0.263 -4.962
N 0.699 1.554 4.222
H -0.374 -2.969 -3.937
C -0.666 -1.431 4.413

**CCc1ccc(N)c2ccccc12, C12H13N**

Rotational constants (GHz): 1.073, 0.811, 0.483

26
CCc1ccc(N)c2ccccc12 C12H13N
H 1.880 1.885 -3.324
H 1.903 -2.691 1.189
H 1.143 2.256 -1.762
H -1.125 1.538 -1.639
H -1.745 -0.165 2.957
C 0.251 -1.423 1.627
C 1.471 -1.369 -0.461
C -1.256 1.148 -0.641
H 1.555 -0.558 -2.904
H 0.577 -2.759 3.100
C -0.588 -0.375 1.139
H -2.909 2.426 -0.232
C -2.436 1.168 1.460
C -1.617 0.177 1.940
N 0.071 -1.905 2.930
C -0.384 0.130 -0.175
H -3.211 1.582 2.088
H 2.668 1.383 -1.825
H 2.278 -1.769 -1.062
C 0.957 0.172 -2.357
C 0.676 -0.379 -0.985
H 0.027 0.286 -2.917
C 1.704 1.505 -2.318
C -2.259 1.651 0.149
C 1.263 -1.897 0.827
H -0.894 -2.016 3.197